# Bond dissociation enthalpies of N#CCCC(=O)Cl (computed, isolated molecules, 298.15 K, ±0.4 kcal/mol)

{"bond": "C-C", "radicals_formed": "[CH2]C#N + [CH2]C(=O)Cl", "bond_dissociation_enthalpy_kcal_per_mol": 77.5}
{"bond": "C-Cl", "radicals_formed": "N#CCC[C]=O + [Cl]", "bond_dissociation_enthalpy_kcal_per_mol": 84.1}
{"bond": "C-C", "radicals_formed": "[CH2]CC#N + O=[C]Cl", "bond_dissociation_enthalpy_kcal_per_mol": 86.4}
{"bond": "C-H", "radicals_formed": "N#C[CH]CC(=O)Cl + [H]", "bond_dissociation_enthalpy_kcal_per_mol": 93.9}
{"bond": "C-H", "radicals_formed": "N#CC[CH]C(=O)Cl + [H]", "bond_dissociation_enthalpy_kcal_per_mol": 95.3}
{"bond": "C-C", "radicals_formed": "[C]#N + [CH2]CC(=O)Cl", "bond_dissociation_enthalpy_kcal_per_mol": 119.3}